# Computed vibrations (isolated molecules, harmonic)

## CC(=O)N[C@@H]1CCC[C@@H](OC(=O)c2nnn[nH]2)NC1, C10H16N6O3

Harmonic vibrations (cm^-1): 27, 30, 37, 50, 61, 74, 89, 94, 133, 169, 179, 215, 239, 255, 301, 314, 341, 404, 414, 450, 464, 487, 514, 559, 599, 621, 633, 636, 672, 684, 742, 758, 772, 807, 823, 852, 880, 890, 909, 959, 988, 994, 998, 1028, 1043, 1058, 1063, 1071, 1080, 1086, 1098, 1157, 1161, 1210, 1234, 1244, 1246, 1260, 1267, 1285, 1315, 1345, 1364, 1370, 1377, 1386, 1398, 1404, 1409, 1413, 1437, 1465, 1478, 1488, 1491, 1495, 1495, 1514, 1522, 1538, 1578, 1740, 1764, 3026, 3040, 3042, 3048, 3055, 3082, 3088, 3092, 3101, 3108, 3114, 3133, 3158, 3579, 3634, 3653
Zero-point energy: 179.3 kcal/mol
Entropy at 298.15 K (vibrations below 60 cm^-1 counted as 60): 578.7 J/(mol K)
Rotational constants (GHz): 1.196, 0.137, 0.132

## COc1ccc(/C=C/N)cc1, C9H11NO

Harmonic vibrations (cm^-1): 41, 86, 120, 127, 204, 250, 269, 324, 359, 394, 413, 424, 480, 529, 587, 643, 652, 728, 778, 811, 827, 850, 865, 943, 959, 972, 1028, 1078, 1090, 1128, 1183, 1196, 1200, 1214, 1261, 1284, 1330, 1334, 1343, 1389, 1453, 1480, 1506, 1518, 1554, 1622, 1654, 1663, 1722, 3019, 3086, 3140, 3156, 3173, 3179, 3187, 3206, 3218, 3560, 3666
Zero-point energy: 115.0 kcal/mol
Entropy at 298.15 K (vibrations below 60 cm^-1 counted as 60): 422.1 J/(mol K)
Rotational constants (GHz): 4.537, 0.461, 0.421

## C=C[C@@H](S/C=C/CO)c1ccc(C(F)(F)F)cc1, C13H13F3OS

Harmonic vibrations (cm^-1): 9, 21, 24, 36, 45, 80, 87, 106, 128, 145, 182, 197, 242, 261, 271, 326, 345, 362, 393, 406, 414, 426, 445, 495, 523, 585, 605, 611, 642, 688, 749, 769, 790, 805, 834, 850, 855, 878, 936, 949, 963, 977, 979, 992, 1010, 1037, 1061, 1092, 1116, 1124, 1147, 1178, 1192, 1199, 1208, 1209, 1240, 1269, 1287, 1311, 1320, 1339, 1357, 1358, 1363, 1422, 1446, 1461, 1512, 1558, 1630, 1666, 1668, 1683, 3017, 3060, 3094, 3142, 3143, 3164, 3164, 3184, 3187, 3210, 3214, 3239, 3834
Zero-point energy: 146.6 kcal/mol
Entropy at 298.15 K (vibrations below 60 cm^-1 counted as 60): 586.2 J/(mol K)
Rotational constants (GHz): 1.173, 0.120, 0.117

## c1cc2c(nn1)NCOCC2, C7H9N3O

Harmonic vibrations (cm^-1): 104, 116, 236, 250, 321, 349, 416, 440, 468, 543, 601, 618, 628, 729, 745, 801, 849, 865, 884, 965, 976, 1015, 1052, 1074, 1106, 1131, 1140, 1178, 1206, 1243, 1248, 1293, 1332, 1355, 1361, 1389, 1404, 1430, 1464, 1485, 1500, 1513, 1516, 1607, 1635, 2967, 2999, 3036, 3089, 3114, 3132, 3183, 3204, 3572
Zero-point energy: 102.8 kcal/mol
Entropy at 298.15 K (vibrations below 60 cm^-1 counted as 60): 375.6 J/(mol K)
Rotational constants (GHz): 2.414, 0.931, 0.705

## NN(/C=C/c1cccc2ccc(C(=O)O)cc12)c1conn1, C15H12N4O3

Harmonic vibrations (cm^-1): 17, 35, 41, 55, 70, 86, 104, 125, 175, 186, 220, 227, 270, 296, 303, 330, 343, 367, 380, 432, 463, 484, 514, 530, 548, 563, 576, 600, 616, 628, 664, 703, 714, 719, 759, 760, 774, 776, 802, 824, 830, 859, 875, 915, 924, 938, 944, 976, 980, 986, 994, 1025, 1050, 1097, 1118, 1127, 1138, 1164, 1186, 1204, 1225, 1266, 1275, 1299, 1302, 1335, 1338, 1346, 1365, 1375, 1392, 1403, 1414, 1448, 1479, 1495, 1548, 1622, 1637, 1653, 1669, 1693, 1719, 1791, 3179, 3182, 3184, 3186, 3203, 3212, 3219, 3222, 3326, 3443, 3538, 3778
Zero-point energy: 160.4 kcal/mol
Entropy at 298.15 K (vibrations below 60 cm^-1 counted as 60): 581.8 J/(mol K)
Rotational constants (GHz): 0.481, 0.128, 0.105